**Computed enthalpies of homolysis (gas phase, 298.15 K, machine-learned potential, ±0.016 eV)**

C=CC=N

| bond | radicals formed | enthalpy of homolysis (eV) |
| --- | --- | --- |
| C-H | [CH]=CC=N + [H] | 4.844 |
| C-H | C=[C]C=N + [H] | 4.571 |
| C-C | [CH]=C + [CH]=N | 4.460 |
| C-H | C=C[C]=N + [H] | 4.203 |
| N-H | C=CC=[N] + [H] | 3.951 |

C=N

| bond | radicals formed | enthalpy of homolysis (eV) |
| --- | --- | --- |
| C-H | [CH]=N + [H] | 4.157 |
| N-H | C=[N] + [H] | 3.809 |